# Enthalpies of homolysis (computed, isolated molecules, 298.15 K, machine-learned potential, ±0.4 kcal/mol)

## CSCC=NCO

bond,radicals formed,enthalpy of homolysis (kcal/mol)
C-S,C[S] + [CH2]C=NCO,62.9
C-N,CSCC=[N] + [CH2]O,75.2
C-S,methyl radical ([CH3]) + OCN=CC[S],75.2
C-H,CSCC=N[CH]O + hydrogen atom ([H]),78.2
C-H,CS[CH]C=NCO + hydrogen atom ([H]),84.0
C-C,[CH2]SC + [CH]=NCO,84.1
C-O,[CH2]N=CCSC + hydroxyl radical ([OH]),84.9
C-H,[CH2]SCC=NCO + hydrogen atom ([H]),94.5
C-H,CSC[C]=NCO + hydrogen atom ([H]),98.7
O-H,CSCC=NC[O] + hydrogen atom ([H]),104.5

## C=CCCCC(C)=O

bond,radicals formed,enthalpy of homolysis (kcal/mol)
C-C,allyl radical ([CH2]C=C) + [CH2]CC(C)=O,75.2
C-C,[CH2]CCC=C + acetyl radical (C[C]=O),84.3
C-C,C=CCCC[C]=O + methyl radical ([CH3]),84.6
C-C,[CH2]CC=C + [CH2]C(C)=O,84.7
C-H,C=C[CH]CCC(C)=O + hydrogen atom ([H]),85.6
C-H,C=CCC[CH]C(C)=O + hydrogen atom ([H]),92.2
C-H,[CH2]C(=O)CCCC=C + hydrogen atom ([H]),96.5
C-H,C=CC[CH]CC(C)=O + hydrogen atom ([H]),99.9
C-C,vinyl radical ([CH]=C) + [CH2]CCC(C)=O,100.8
C-H,C=[C]CCCC(C)=O + hydrogen atom ([H]),107.5
C-H,[CH]=CCCCC(C)=O + hydrogen atom ([H]),111.2